# Calculated geometry (gas phase, Å, at the energy minimum)

## COc1ccc(/C=C(\C)C=O)cc1, C11H12O2

25
COc1ccc(/C=C(\C)C=O)cc1
C -2.5046 2.9022 -2.2518
O -2.5294 1.4894 -2.3382
C -1.7193 0.8053 -1.4941
C -1.7679 -0.5872 -1.5998
C -0.9798 -1.3668 -0.7784
C -0.1024 -0.7955 0.1580
C 0.7039 -1.6874 0.9851
C 1.8666 -1.4512 1.6287
C 2.6698 -0.1892 1.6268
C 2.4122 -2.5912 2.3851
O 3.4517 -2.5668 3.0085
C -0.0797 0.5967 0.2577
C -0.8794 1.3966 -0.5541
H -1.5067 3.2914 -2.4592
H -2.8308 3.2420 -1.2677
H -3.1970 3.2586 -3.0064
H -2.4340 -1.0290 -2.3265
H -1.0304 -2.4447 -0.8623
H 0.3137 -2.6989 1.0671
H 2.3257 0.5027 2.3970
H 2.6109 0.3160 0.6649
H 3.7070 -0.4284 1.8502
H 1.7968 -3.5085 2.3508
H 0.5442 1.0758 0.9958
H -0.8412 2.4683 -0.4371

Rotational constants (GHz): 2.773, 0.315, 0.287

## COc1ccc(/C=C(/C)CCO)cc1, C12H16O2

30
COc1ccc(/C=C(/C)CCO)cc1
C -1.7810 3.7775 2.6614
O -1.1837 3.9384 1.3901
C -0.6435 2.8280 0.8215
C -0.6382 1.5654 1.4036
C -0.0605 0.4909 0.7269
C 0.5139 0.6491 -0.5332
C 1.1467 -0.4349 -1.3047
C 0.7513 -1.7098 -1.4651
C 1.5404 -2.6383 -2.3449
C -0.4763 -2.3065 -0.8358
C -0.1307 -3.3200 0.2525
O 0.6474 -2.7547 1.2948
C 0.5239 1.9404 -1.0836
C -0.0496 3.0125 -0.4287
H -2.1673 4.7531 2.9360
H -2.6007 3.0582 2.6244
H -1.0491 3.4529 3.4030
H -1.0623 1.3995 2.3817
H -0.0399 -0.4734 1.2139
H 2.0200 -0.1240 -1.8713
H 0.9112 -3.0326 -3.1454
H 2.3939 -2.1328 -2.7917
H 1.9120 -3.4993 -1.7854
H -1.0449 -2.8327 -1.6088
H -1.1163 -1.5290 -0.4240
H -1.0409 -3.6863 0.7226
H 0.3866 -4.1788 -0.1852
H 1.3976 -2.3129 0.8859
H 0.9857 2.0973 -2.0499
H -0.0455 4.0030 -0.8605

Rotational constants (GHz): 1.411, 0.334, 0.283

## COc1ccc(/C=C(/C)c2ccco2)cc1, C14H14O2

30
COc1ccc(/C=C(/C)c2ccco2)cc1
C 3.2049 2.5995 2.9586
O 2.8570 1.2538 2.7018
C 2.1668 1.0047 1.5570
C 1.8245 -0.3318 1.3334
C 1.1133 -0.6868 0.2036
C 0.7187 0.2747 -0.7366
C -0.0254 -0.0922 -1.9556
C -1.1569 -0.8162 -2.0376
C -1.7442 -1.1749 -3.3746
C -1.9229 -1.2528 -0.8745
C -2.0754 -0.7983 0.4030
C -3.0496 -1.6373 1.0227
C -3.4239 -2.5382 0.0812
O -2.7579 -2.3198 -1.0799
C 1.0920 1.5955 -0.5112
C 1.8049 1.9732 0.6275
H 2.3168 3.2297 3.0302
H 3.7245 2.5973 3.9107
H 3.8657 2.9925 2.1841
H 2.1321 -1.0722 2.0579
H 0.8520 -1.7233 0.0409
H 0.3905 0.2705 -2.8897
H -2.7643 -0.8013 -3.4638
H -1.1413 -0.7563 -4.1770
H -1.7887 -2.2563 -3.4995
H -1.5550 0.0336 0.8419
H -3.4213 -1.5750 2.0297
H -4.1178 -3.3579 0.0783
H 0.8150 2.3551 -1.2309
H 2.0658 3.0106 0.7686

Rotational constants (GHz): 1.127, 0.277, 0.238

## CS/C(C)=C/C(F)F, C5H8F2S

16
CS/C(C)=C/C(F)F
C -1.6574 -1.4494 -1.6364
S -0.8424 -1.7635 -0.0587
C -0.0192 -0.2350 0.2556
C -0.7416 1.0239 -0.1174
C 1.1616 -0.3100 0.8842
C 1.9440 0.8451 1.3879
F 3.1495 0.9053 0.7515
F 2.2230 0.6692 2.7110
H -2.4336 -0.6948 -1.5489
H -0.9361 -1.1684 -2.3994
H -2.1171 -2.3938 -1.9174
H -1.7388 1.0290 0.3222
H -0.2131 1.9144 0.2087
H -0.8586 1.0891 -1.1985
H 1.6135 -1.2752 1.0767
H 1.4662 1.8141 1.2787

Rotational constants (GHz): 3.719, 0.741, 0.711